## Proton affinities, computed (isolated molecules, 298.15 K, from a machine-learned potential, ±0.019 eV)

### CC(C)P(=O)(O)O

| ion formed | atom | proton affinity (eV) |
| --- | --- | --- |
| CC(C)P(O)(O)=[OH+] | O | 9.000 |
| CC(C)P(=O)(O)[OH2+] | O | 7.583 |

### CC(C)P(C)(C)=O

| ion formed | atom | proton affinity (eV) |
| --- | --- | --- |
| CC(C)P(C)(C)=[OH+] | O | 9.659 |